**Computed conformers (gas phase, atoms numbered as in the SMILES, hydrogens last, ±0.1 kcal/mol)**

CNCNc1cc(C)ncn1

{"conformer": "1", "shape": "C1-N2-C3-N4 56°; N2-C3-N4-C5 65°; C3-N4-C5-C6 -174°", "delta_e_kcal_per_mol": 0.00}
{"conformer": "2", "shape": "C1-N2-C3-N4 -177°; N2-C3-N4-C5 -71°; C3-N4-C5-C6 169°", "delta_e_kcal_per_mol": 1.96}
{"conformer": "3", "shape": "C1-N2-C3-N4 77°; N2-C3-N4-C5 -103°; C3-N4-C5-C6 167°", "delta_e_kcal_per_mol": 2.05}
{"conformer": "4", "shape": "C1-N2-C3-N4 59°; N2-C3-N4-C5 -101°; C3-N4-C5-C6 6°", "delta_e_kcal_per_mol": 2.06}
{"conformer": "5", "shape": "C1-N2-C3-N4 -69°; N2-C3-N4-C5 -77°; C3-N4-C5-C6 13°", "delta_e_kcal_per_mol": 2.09}

C=C(CO/C=C\C(=O)O)P(C)C

{"conformer": "1", "shape": "C1-C2-C3-O4 -123°; C2-C3-O4-C5 77°; C3-O4-C5-C6 -171°; C5-C6-C7-O8 6°; C6-C7-O9-H19 -179°", "delta_e_kcal_per_mol": 0.00}
{"conformer": "2", "shape": "C1-C2-C3-O4 -124°; C2-C3-O4-C5 -177°; C3-O4-C5-C6 175°; C5-C6-C7-O8 -2°; C6-C7-O9-H19 180°", "delta_e_kcal_per_mol": 0.91}
{"conformer": "3", "shape": "C1-C2-C3-O4 -121°; C2-C3-O4-C5 68°; C3-O4-C5-C6 -176°; C5-C6-C7-O8 177°; C6-C7-O9-H19 -1°", "delta_e_kcal_per_mol": 1.15}
{"conformer": "4", "shape": "C1-C2-C3-O4 -9°; C2-C3-O4-C5 -75°; C3-O4-C5-C6 173°; C5-C6-C7-O8 -180°; C6-C7-O9-H19 1°", "delta_e_kcal_per_mol": 1.72}

Nc1c(Nc2ccccc2O)nnnc1OC[C@H]1CNCO1

{"conformer": "1", "shape": "H23-N1-C2-C3 176°; C2-C3-N4-C5 167°; C3-N4-C5-C6 -132°; C9-C10-O11-H30 141°; N14-C15-O16-C17 -7°; hydrogen bond O11-H···N12 1.77 Å", "delta_e_kcal_per_mol": 0.00}
{"conformer": "2", "shape": "H23-N1-C2-C3 -52°; C2-C3-N4-C5 -169°; C3-N4-C5-C6 133°; C9-C10-O11-H30 -140°; N14-C15-O16-C17 -5°; hydrogen bond O11-H···N12 1.77 Å", "delta_e_kcal_per_mol": 0.23}
{"conformer": "3", "shape": "H23-N1-C2-C3 -161°; C2-C3-N4-C5 -51°; C3-N4-C5-C6 -46°; C9-C10-O11-H30 178°; N14-C15-O16-C17 0°", "delta_e_kcal_per_mol": 0.91}
{"conformer": "4", "shape": "H23-N1-C2-C3 -18°; C2-C3-N4-C5 -51°; C3-N4-C5-C6 -45°; C9-C10-O11-H30 178°; N14-C15-O16-C17 3°", "delta_e_kcal_per_mol": 1.01}
{"conformer": "5", "shape": "H23-N1-C2-C3 -49°; C2-C3-N4-C5 177°; C3-N4-C5-C6 -12°; C9-C10-O11-H30 3°; N14-C15-O16-C17 -6°", "delta_e_kcal_per_mol": 2.20}

N#Cc1cnc(NN)c2cccc(COc3cc(C=O)c[nH]3)c12

{"conformer": "1", "shape": "N5-C6-N7-N8 -10°; C6-N7-N8-H26 -27°; C12-C13-C14-O15 -108°; C13-C14-O15-C16 174°; C14-O15-C16-C17 -97°; hydrogen bond N22-H···N1 2.05 Å", "delta_e_kcal_per_mol": 0.00}
{"conformer": "2", "shape": "N5-C6-N7-N8 10°; C6-N7-N8-H26 -85°; C12-C13-C14-O15 -105°; C13-C14-O15-C16 174°; C14-O15-C16-C17 -98°; hydrogen bond N22-H···N1 2.06 Å", "delta_e_kcal_per_mol": 0.10}
{"conformer": "3", "shape": "N5-C6-N7-N8 -10°; C6-N7-N8-H26 -24°; C12-C13-C14-O15 -112°; C13-C14-O15-C16 -177°; C14-O15-C16-C17 -12°", "delta_e_kcal_per_mol": 1.23}
{"conformer": "4", "shape": "N5-C6-N7-N8 -10°; C6-N7-N8-H26 -26°; C12-C13-C14-O15 -10°; C13-C14-O15-C16 -79°; C14-O15-C16-C17 7°", "delta_e_kcal_per_mol": 1.58}
{"conformer": "5", "shape": "N5-C6-N7-N8 10°; C6-N7-N8-H26 25°; C12-C13-C14-O15 1°; C13-C14-O15-C16 179°; C14-O15-C16-C17 -1°", "delta_e_kcal_per_mol": 1.96}

C#C[C@H]1NC(=O)[C@H]1c1cccs1

{"conformer": "1", "shape": "C5-C7-C8-C9 2°", "delta_e_kcal_per_mol": 0.00}
{"conformer": "2", "shape": "C5-C7-C8-C9 -168°", "delta_e_kcal_per_mol": 0.90}

C#C[C@H]1NC(=O)[C@@H]1c1cccs1

{"conformer": "1", "shape": "C5-C7-C8-C9 4°", "delta_e_kcal_per_mol": 0.00}
{"conformer": "2", "shape": "C5-C7-C8-C9 139°", "delta_e_kcal_per_mol": 0.49}